Computed bonds broken and formed (isolated molecules, 298.15 K, bond dissociation enthalpies in kJ/mol, from a machine-learned potential, ±2 kJ/mol)

CC(C)CC(=O)F + BrBr -> O=C(F)CBr + CC(C)Br: ΔH -6 kJ/mol
  broken: C-C in CC(C)CC(=O)F 355, Br-Br in BrBr 192
  formed: C-Br in O=C(F)CBr 255, C-Br in CC(C)Br 298